Geometry of O=NOC/C=C/CCl, C4H6ClNO2, computed (isolated molecules, Å, at the energy minimum):

14
O=NOC/C=C/CCl
O 0.67 3.48 -0.51
N 0.32 2.71 0.30
O 1.24 1.62 0.38
C 0.76 0.68 1.34
C 0.06 -0.48 0.70
C -0.14 -0.61 -0.61
C -0.83 -1.79 -1.20
Cl -2.36 -1.29 -2.00
H 0.08 1.19 2.03
H 1.63 0.34 1.90
H -0.28 -1.25 1.38
H 0.19 0.16 -1.30
H -1.10 -2.52 -0.44
H -0.24 -2.27 -1.97

Rotational constants (GHz): 2.989, 0.708, 0.602